Enthalpies of isomers (calculated, gas phase, 298.15 K, from a machine-learned potential, ±0.011 eV)

C10H11N2OP

| isomer | enthalpy above the lowest of these (eV) |
| --- | --- |
| CP(C)c1ccc(/C=N/O)cc1C#N | 0.000 |
| CP(C)c1ccc(/C=N\O)cc1C#N | 0.091 |

C14H20N2O3

| isomer | enthalpy above the lowest of these (eV) |
| --- | --- |
| O=C(N[C@@H]1CCCc2cnoc21)[C@H]1CCCCOC1 | 0.000 |
| O=C(N[C@@H]1CCCc2cnoc21)[C@@H]1CCCCOC1 | 0.015 |